Calculated bond dissociation enthalpies (isolated molecules, 298.15 K, some bonds left out, machine-learned potential, ±1.9 kJ/mol)

N#Cc1cncc(F)c1:

| bond | radicals formed | bond dissociation enthalpy (kJ/mol) |
| --- | --- | --- |
| C-C | [C]#N + Fc1c[c]cnc1 | 550 |
| C-F | N#Cc1c[c]cnc1 + fluorine atom, [F] | 523 |
| C-H | N#Cc1[c]c(F)cnc1 + hydrogen atom, [H] | 489 |
| C-H | N#Cc1[c]ncc(F)c1 + hydrogen atom, [H] | 460 |
| C-H | N#Cc1cn[c]c(F)c1 + hydrogen atom, [H] | 456 |

COCC1C=N1:

| bond | radicals formed | bond dissociation enthalpy (kJ/mol) |
| --- | --- | --- |
| C-H | COC[C]1C=N1 + hydrogen atom, [H] | 430 |
| C-H | COCC1[C]=N1 + hydrogen atom, [H] | 415 |
| C-H | [CH2]OCC1C=N1 + hydrogen atom, [H] | 403 |
| C-C | [CH2]OC + [CH]1C=N1 | 378 |
| C-O | methyl radical, [CH3] + [O]CC1C=N1 | 350 |

C=CC(F)SC#N:

| bond | radicals formed | bond dissociation enthalpy (kJ/mol) |
| --- | --- | --- |
| C-H | [CH]=CC(F)SC#N + hydrogen atom, [H] | 470 |
| C-H | C=[C]C(F)SC#N + hydrogen atom, [H] | 466 |
| C-C | vinyl radical, [CH]=C + N#CS[CH]F | 424 |
| C-S | C=CC(F)[S] + [C]#N | 416 |
| C-F | C=C[CH]SC#N + fluorine atom, [F] | 398 |
| C-H | C=C[C](F)SC#N + hydrogen atom, [H] | 358 |
| C-S | C=C[CH]F + N#C[S] | 226 |

C=CCOC(=O)CC(=C)C:

| bond | radicals formed | bond dissociation enthalpy (kJ/mol) |
| --- | --- | --- |
| C-H | [CH]=C(C)CC(=O)OCC=C + hydrogen atom, [H] | 471 |
| C-H | [CH]=CCOC(=O)CC(=C)C + hydrogen atom, [H] | 467 |
| C-H | C=[C]COC(=O)CC(=C)C + hydrogen atom, [H] | 460 |
| C-C | C=[C]CC(=O)OCC=C + methyl radical, [CH3] | 421 |
| C-O | C=CC[O] + C=C(C)C[C]=O | 417 |
| C-C | vinyl radical, [CH]=C + [CH2]OC(=O)CC(=C)C | 416 |
| C-C | [CH2]C(=O)OCC=C + C=[C]C | 395 |
| C-H | [CH2]C(=C)CC(=O)OCC=C + hydrogen atom, [H] | 372 |
| C-H | C=CCOC(=O)[CH]C(=C)C + hydrogen atom, [H] | 353 |
| C-H | C=C[CH]OC(=O)CC(=C)C + hydrogen atom, [H] | 350 |
| C-C | C=CCO[C]=O + [CH2]C(=C)C | 334 |
| C-O | allyl radical, [CH2]C=C + C=C(C)CC([O])=O | 308 |

CC(=O)C1CCCC1C:

| bond | radicals formed | bond dissociation enthalpy (kJ/mol) |
| --- | --- | --- |
| C-H | [CH2]C1CCCC1C(C)=O + hydrogen atom, [H] | 423 |
| C-H | CC(=O)C1CC[CH]C1C + hydrogen atom, [H] | 406 |
| C-H | CC(=O)C1C[CH]CC1C + hydrogen atom, [H] | 404 |
| C-H | CC(=O)C1[CH]CCC1C + hydrogen atom, [H] | 404 |
| C-H | [CH2]C(=O)C1CCCC1C + hydrogen atom, [H] | 402 |
| C-H | C[C]1CCCC1C(C)=O + hydrogen atom, [H] | 396 |
| C-H | CC(=O)[C]1CCCC1C + hydrogen atom, [H] | 365 |
| C-C | CC(=O)C1[CH]CCC1 + methyl radical, [CH3] | 364 |
| C-C | methyl radical, [CH3] + CC1CCCC1[C]=O | 351 |
| C-C | acetyl radical, C[C]=O + CC1[CH]CCC1 | 337 |

NC(=O)C=C=O:

| bond | radicals formed | bond dissociation enthalpy (kJ/mol) |
| --- | --- | --- |
| N-H | [NH]C(=O)C=C=O + hydrogen atom, [H] | 459 |
| C-H | NC(=O)[C]=C=O + hydrogen atom, [H] | 445 |
| C-N | amino radical, [NH2] + O=[C]C=C=O | 402 |
| C-C | N[C]=O + [CH]=C=O | 391 |